Bond dissociation enthalpies (computed, isolated molecules, 298.15 K, machine-learned potential, ±0.02 eV):

CC(C)CNCS(C)(=O)=O:

bond	radicals formed	bond dissociation enthalpy (eV)
C-S	[CH2]NCC(C)C + C[S](=O)=O	2.813
C-S	CC(C)CNC[S](=O)=O + methyl radical, [CH3]	2.859
C-C	isopropyl radical, C[CH]C + [CH2]NCS(C)(=O)=O	3.489
C-N	[CH2]C(C)C + CS(=O)(=O)C[NH]	3.670
C-N	CC(C)C[NH] + [CH2]S(C)(=O)=O	3.728
C-H	CC(C)CN[CH]S(C)(=O)=O + hydrogen atom, [H]	3.777
C-C	methyl radical, [CH3] + C[CH]CNCS(C)(=O)=O	3.840
C-H	CC(C)[CH]NCS(C)(=O)=O + hydrogen atom, [H]	4.038
N-H	CC(C)C[N]CS(C)(=O)=O + hydrogen atom, [H]	4.110
C-H	C[C](C)CNCS(C)(=O)=O + hydrogen atom, [H]	4.216
C-H	[CH2]C(C)CNCS(C)(=O)=O + hydrogen atom, [H]	4.409
C-H	[CH2]S(=O)(=O)CNCC(C)C + hydrogen atom, [H]	4.528

CC(C)CNCc1ccccc1:

bond	radicals formed	bond dissociation enthalpy (eV)
C-N	CC(C)C[NH] + benzyl radical, [CH2]c1ccccc1	3.045
C-C	isopropyl radical, C[CH]C + [CH2]NCc1ccccc1	3.506
C-N	[CH2]C(C)C + [NH]Cc1ccccc1	3.630
C-H	CC(C)CN[CH]c1ccccc1 + hydrogen atom, [H]	3.631
C-C	methyl radical, [CH3] + C[CH]CNCc1ccccc1	3.849
C-H	CC(C)[CH]NCc1ccccc1 + hydrogen atom, [H]	4.013
N-H	CC(C)C[N]Cc1ccccc1 + hydrogen atom, [H]	4.091
C-C	[CH2]NCC(C)C + phenyl radical, [c]1ccccc1	4.117
C-H	C[C](C)CNCc1ccccc1 + hydrogen atom, [H]	4.215
C-H	[CH2]C(C)CNCc1ccccc1 + hydrogen atom, [H]	4.412
C-H	CC(C)CNCc1c[c]ccc1 + hydrogen atom, [H]	4.869
C-H	CC(C)CNCc1[c]cccc1 + hydrogen atom, [H]	4.878
C-H	CC(C)CNCc1cc[c]cc1 + hydrogen atom, [H]	4.890

CCCNC:

bond	radicals formed	bond dissociation enthalpy (eV)
C-C	ethyl radical, [CH2]C + [CH2]NC	3.510
C-N	CCC[NH] + methyl radical, [CH3]	3.511
C-N	[CH2]CC + C[NH]	3.568
C-C	methyl radical, [CH3] + [CH2]CNC	3.877
C-H	CC[CH]NC + hydrogen atom, [H]	3.975
C-H	[CH2]NCCC + hydrogen atom, [H]	4.006
N-H	CCC[N]C + hydrogen atom, [H]	4.057
C-H	C[CH]CNC + hydrogen atom, [H]	4.285
C-H	[CH2]CCNC + hydrogen atom, [H]	4.376